Geometry, computed (isolated molecules, Å, at the energy minimum)

C[C@H](CCC(=O)O)Cc1ccccc1, C12H16O2:

30
C[C@H](CCC(=O)O)Cc1ccccc1
H 0.348 -1.732 1.041
H -1.823 1.291 -1.111
H 2.394 -0.511 -0.016
H -0.715 1.765 0.167
H -2.230 0.958 0.573
O -0.137 -1.983 -2.964
C 1.054 0.227 1.488
C -2.268 -1.343 -2.019
H 0.070 -0.317 -0.982
H -2.773 -0.390 -2.169
H -1.167 -2.441 -0.557
H -2.508 -1.511 0.099
C -1.685 -1.482 -0.621
C 2.259 0.208 0.782
H -3.022 -2.113 -2.201
C -0.053 -0.718 1.110
C -1.234 -1.508 -3.099
C -0.719 -0.366 -0.227
C 1.924 2.045 2.833
H -0.814 -0.727 1.896
C 0.901 1.156 2.515
H -0.027 1.182 3.072
C 3.282 1.094 1.094
H 1.787 2.757 3.635
H -0.981 -1.241 -4.929
C 3.117 2.017 2.122
H 4.209 1.063 0.538
O -1.689 -1.072 -4.294
C -1.411 0.989 -0.149
H 3.913 2.706 2.367

Rotational constants (GHz): 1.527, 0.297, 0.274

C[C@H](CCC(=O)O)N(C)C, C7H15NO2:

25
C[C@H](CCC(=O)O)N(C)C
H -1.715 -0.162 -2.152
H -2.583 -0.924 0.654
H 0.646 -1.572 -0.653
C 2.030 0.286 -0.800
C 1.168 1.005 0.244
H 0.317 -0.567 1.410
H 1.484 0.205 -1.741
H -0.345 1.574 2.417
H -1.303 1.992 1.003
H -2.118 -1.997 -0.672
C -0.048 0.234 0.762
H 0.843 1.958 -0.180
C -1.353 0.428 -1.312
O 1.495 -2.035 -0.448
C -0.929 1.158 1.597
H -0.620 1.139 -1.686
H -1.779 0.633 2.029
H 1.786 1.253 1.108
H -1.262 -2.093 0.871
H 2.933 0.863 -0.980
O 3.574 -1.380 -0.018
C -1.734 -1.413 0.163
H -2.201 0.986 -0.899
C 2.461 -1.106 -0.381
N -0.744 -0.466 -0.336

Rotational constants (GHz): 2.016, 0.894, 0.785